# Proton affinities, computed (gas phase, 298.15 K, ±0.02 eV)

## O=S(=O)(CC(F)(F)F)NCF

ion formed	atom	proton affinity (eV)
O=S(=[OH+])(CC(F)(F)F)NCF	O	7.726

## C=CC(C=C)OC(C)=N

ion formed	atom	proton affinity (eV)
C=CC(C=C)OC(C)=[NH2+]	N	9.926
C=CC(C=C)[OH+]C(C)=N	O	8.309

## CC(=O)NCCC(=O)O

ion formed	atom	proton affinity (eV)
CC(=[OH+])NCCC(=O)O	O	9.411

## CS(=O)(=O)c1cccc(S(=O)(=O)NCN)c1

ion formed	atom	proton affinity (eV)
CS(=O)(=O)c1cccc(S(=O)(=O)NC[NH3+])c1	N	9.508
CS(=O)(=[OH+])c1cccc(S(=O)(=O)NCN)c1	O	8.542

## CC#CC1C=CNC=C1

ion formed	atom	proton affinity (eV)
CC#CC1C=C[NH2+]C=C1	N	9.035